**Conformers (calculated, gas phase, atoms numbered as in the SMILES, hydrogens last, from a machine-learned potential, ±0.1 kcal/mol)**

**C[C@]12CCCC[C@@H]1CCC2**

conformer,shape,relative energy (kcal/mol)
1,C1 on C2 axial; C10 on C2 equatorial; C8 on C7 equatorial,0.00
2,differs in other angles,5.55

**COc1nc(CN)c[nH]1**

conformer,shape,relative energy (kcal/mol)
1,C1-O2-C3-N4 0°; N4-C5-C6-N7 60°; C5-C6-N7-H15 59°,0.00
2,C1-O2-C3-N4 0°; N4-C5-C6-N7 166°; C5-C6-N7-H15 173°,0.74
3,C1-O2-C3-N4 0°; N4-C5-C6-N7 -61°; C5-C6-N7-H15 168°,0.89

18
COc1nc(CN)c[nH]1 conformer 1, 0.00 kcal/mol
C -2.94 -0.21 0.73
O -1.96 0.52 1.48
C -0.72 0.38 1.00
N -0.33 -0.32 -0.02
C 1.05 -0.13 -0.08
C 1.86 -0.77 -1.15
N 1.48 -0.39 -2.51
C 1.45 0.70 0.93
N 0.30 1.02 1.63
H -2.71 -1.27 0.74
H -2.97 0.15 -0.29
H -3.88 -0.02 1.24
H 2.91 -0.53 -1.00
H 1.76 -1.85 -1.08
H 1.57 0.62 -2.61
H 0.49 -0.58 -2.64
H 2.42 1.07 1.21
H 0.21 1.61 2.43

18
COc1nc(CN)c[nH]1 conformer 2, 0.74 kcal/mol
C -1.26 1.68 -2.53
O 0.09 1.28 -2.34
C 0.30 0.64 -1.19
N -0.56 0.36 -0.26
C 0.17 -0.31 0.71
C -0.47 -0.79 1.97
N 0.41 -1.73 2.65
C 1.47 -0.43 0.33
N 1.55 0.19 -0.91
H -1.92 0.82 -2.53
H -1.29 2.18 -3.50
H -1.57 2.37 -1.74
H -0.64 0.06 2.63
H -1.46 -1.19 1.72
H 0.03 -1.97 3.56
H 0.47 -2.59 2.13
H 2.32 -0.87 0.81
H 2.35 0.30 -1.50

18
COc1nc(CN)c[nH]1 conformer 3, 0.89 kcal/mol
C -2.65 -1.34 -0.64
O -2.18 -0.16 -1.28
C -0.96 0.21 -0.89
N -0.18 -0.38 -0.03
C 0.97 0.41 -0.00
C 2.10 0.06 0.90
N 1.64 0.08 2.29
C 0.84 1.46 -0.86
N -0.41 1.32 -1.44
H -2.69 -1.20 0.44
H -1.99 -2.18 -0.86
H -3.64 -1.52 -1.04
H 2.48 -0.92 0.60
H 2.90 0.78 0.77
H 2.33 -0.34 2.89
H 0.80 -0.48 2.36
H 1.50 2.28 -1.10
H -0.85 1.92 -2.11

**N#CC[C@H](C=O)/C=C/Cc1ccccc1**

conformer,shape,relative energy (kcal/mol)
1,C2-C3-C4-C5 -178°; C3-C4-C5-O6 -5°; C3-C4-C7-C8 -121°; C7-C8-C9-C10 -119°; C8-C9-C10-C11 -140°,0.00
2,C2-C3-C4-C5 -174°; C3-C4-C5-O6 -4°; C3-C4-C7-C8 -120°; C7-C8-C9-C10 0°; C8-C9-C10-C11 90°,0.20
3,C2-C3-C4-C5 -174°; C3-C4-C5-O6 -5°; C3-C4-C7-C8 -123°; C7-C8-C9-C10 119°; C8-C9-C10-C11 -74°,0.79
4,C2-C3-C4-C5 -69°; C3-C4-C5-O6 -14°; C3-C4-C7-C8 -126°; C7-C8-C9-C10 2°; C8-C9-C10-C11 88°,1.41

**N#CC[C@H](C=O)/C=C\Cc1ccccc1**

conformer,shape,relative energy (kcal/mol)
1,C2-C3-C4-C5 -173°; C3-C4-C5-O6 -4°; C3-C4-C7-C8 -125°; C7-C8-C9-C10 128°; C8-C9-C10-C11 -66°,0.00
2,C2-C3-C4-C5 -172°; C3-C4-C5-O6 -5°; C3-C4-C7-C8 -122°; C7-C8-C9-C10 -65°; C8-C9-C10-C11 -44°,0.64
3,C2-C3-C4-C5 -171°; C3-C4-C5-O6 -5°; C3-C4-C7-C8 -115°; C7-C8-C9-C10 -62°; C8-C9-C10-C11 138°,0.67
4,C2-C3-C4-C5 -173°; C3-C4-C5-O6 -3°; C3-C4-C7-C8 -103°; C7-C8-C9-C10 -121°; C8-C9-C10-C11 77°,0.94
5,C2-C3-C4-C5 71°; C3-C4-C5-O6 8°; C3-C4-C7-C8 -138°; C7-C8-C9-C10 -69°; C8-C9-C10-C11 -54°,1.65

**CC(=O)NC/C(=N\O)C(=O)O**

conformer,shape,relative energy (kcal/mol)
1,C1-C2-N4-C5 175°; C2-N4-C5-C6 -87°; N4-C5-C6-N7 127°; C6-N7-O8-H18 -177°; C5-C6-C9-O10 -4°; hydrogen bond O11-H···N7 2.04 Å,0.00
2,C1-C2-N4-C5 173°; C2-N4-C5-C6 -80°; N4-C5-C6-N7 127°; C6-N7-O8-H18 -176°; C5-C6-C9-O10 -5°; hydrogen bond O11-H···N7 2.03 Å,0.07
3,C1-C2-N4-C5 175°; C2-N4-C5-C6 -71°; N4-C5-C6-N7 -66°; C6-N7-O8-H18 -177°; C5-C6-C9-O10 136°; hydrogen bond O11-H···O3 1.70 Å,0.51
4,C1-C2-N4-C5 176°; C2-N4-C5-C6 -55°; N4-C5-C6-N7 -60°; C6-N7-O8-H18 -177°; C5-C6-C9-O10 12°; hydrogen bond O11-H···N7 2.06 Å,1.98
5,C1-C2-N4-C5 -13°; C2-N4-C5-C6 -93°; N4-C5-C6-N7 -67°; C6-N7-O8-H18 180°; C5-C6-C9-O10 0°; hydrogen bond O11-H···N7 2.04 Å,3.21

19
CC(=O)NC/C(=N\O)C(=O)O conformer 1, 0.00 kcal/mol
C 0.39 -2.75 -1.19
C 0.35 -1.75 -0.06
O -0.18 -1.99 1.01
N 1.01 -0.58 -0.31
C 0.95 0.50 0.66
C -0.25 1.37 0.44
N -1.14 1.70 1.30
O -0.89 1.20 2.56
C -0.47 1.95 -0.92
O 0.33 1.79 -1.81
O -1.59 2.65 -1.09
H 1.27 -3.38 -1.07
H 0.44 -2.27 -2.17
H -0.49 -3.38 -1.12
H 1.22 -0.33 -1.26
H 0.91 0.06 1.65
H 1.85 1.10 0.56
H -1.66 1.49 3.06
H -2.06 2.65 -0.24

19
CC(=O)NC/C(=N\O)C(=O)O conformer 2, 0.07 kcal/mol
C -1.46 0.36 -2.58
C -0.59 -0.38 -1.60
O -0.77 -1.54 -1.30
N 0.46 0.35 -1.10
C 1.28 -0.21 -0.05
C 0.63 -0.06 1.29
N 0.40 -0.98 2.15
O 0.86 -2.22 1.78
C 0.18 1.31 1.71
O 0.40 2.28 1.04
O -0.48 1.38 2.87
H -2.36 -0.21 -2.75
H -1.72 1.35 -2.20
H -0.93 0.49 -3.52
H 0.42 1.35 -1.16
H 1.44 -1.26 -0.26
H 2.24 0.31 -0.04
H 0.55 -2.79 2.48
H -0.52 0.48 3.23

19
CC(=O)NC/C(=N\O)C(=O)O conformer 3, 0.51 kcal/mol
C 2.42 0.33 -1.46
C 1.20 -0.33 -0.88
O 0.42 -0.97 -1.59
N 1.00 -0.20 0.44
C -0.20 -0.72 1.06
C -1.44 0.08 0.71
N -1.61 1.29 1.08
O -0.52 1.76 1.82
C -2.57 -0.53 -0.07
O -3.72 -0.36 0.23
O -2.20 -1.29 -1.09
H 2.10 1.20 -2.02
H 3.13 0.64 -0.70
H 2.90 -0.36 -2.15
H 1.54 0.48 0.95
H -0.33 -1.75 0.75
H -0.06 -0.69 2.14
H -0.80 2.64 2.06
H -1.23 -1.22 -1.27

19
CC(=O)NC/C(=N\O)C(=O)O conformer 4, 1.98 kcal/mol
C -2.44 -1.57 -0.22
C -1.44 -0.45 -0.40
O -1.00 -0.14 -1.49
N -1.07 0.21 0.73
C -0.05 1.23 0.64
C 1.22 0.72 0.02
N 1.95 -0.23 0.46
O 1.44 -0.78 1.64
C 1.75 1.40 -1.21
O 1.31 2.45 -1.59
O 2.77 0.78 -1.82
H -2.01 -2.49 -0.62
H -3.32 -1.34 -0.81
H -2.72 -1.73 0.82
H -1.23 -0.23 1.62
H -0.40 2.06 0.04
H 0.16 1.59 1.65
H 2.11 -1.44 1.86
H 2.97 -0.02 -1.32

**Nc1ccc(COC(=O)/C=C\O)cc1**

conformer,shape,relative energy (kcal/mol)
1,H15-N1-C2-C3 157°; C4-C5-C6-O7 -82°; C5-C6-O7-C8 -85°; C6-O7-C8-O9 -3°; O7-C8-C10-C11 179°; hydrogen bond O12-H···O9 1.75 Å,0.00
2,H15-N1-C2-C3 -158°; C4-C5-C6-O7 79°; C5-C6-O7-C8 84°; C6-O7-C8-O9 4°; O7-C8-C10-C11 -179°; hydrogen bond O12-H···O9 1.75 Å,0.01
3,H15-N1-C2-C3 26°; C4-C5-C6-O7 95°; C5-C6-O7-C8 -86°; C6-O7-C8-O9 -2°; O7-C8-C10-C11 180°; hydrogen bond O12-H···O9 1.75 Å,0.06
4,H15-N1-C2-C3 -26°; C4-C5-C6-O7 89°; C5-C6-O7-C8 -180°; C6-O7-C8-O9 0°; O7-C8-C10-C11 -180°; hydrogen bond O12-H···O9 1.75 Å,0.60